Geometry, computed (isolated molecules, Å, at the energy minimum)

O=C1C[C@@H](Br)CCN1S, C5H8BrNOS

Rotational constants (GHz): 1.731, 0.587, 0.557

17
O=C1C[C@@H](Br)CCN1S C5H8BrNOS
H -1.5297 0.9727 -0.9672
S -2.5276 -1.6059 0.0615
C 1.3975 -0.5905 0.1000
Br 1.0606 1.0231 -2.2278
H 0.2286 1.3960 1.4879
H 1.7444 -0.6406 1.1364
H 2.1305 -1.1058 -0.5144
H 2.1610 1.4195 -0.0663
C 1.2533 0.8656 -0.2833
C 0.1169 -1.3966 0.0350
N -1.0551 -0.7170 0.1676
H -2.0239 1.0284 0.7264
O 0.1557 -2.6143 -0.0667
H -1.8775 -2.7508 -0.2094
H -0.0642 2.5197 0.1572
C 0.0513 1.4677 0.4115
C -1.2217 0.7289 0.0517

OCC[C@@H]1CNCN1, C5H12N2O

Rotational constants (GHz): 4.191, 1.364, 1.138

20
OCC[C@@H]1CNCN1 C5H12N2O
H -1.7411 0.7310 0.7116
C -1.6650 -0.5397 -0.8594
H 0.1136 0.1034 1.6822
N -1.0690 0.4986 -0.0092
C 0.0869 -0.1804 0.6291
H 1.4012 -0.0879 -1.0699
N -1.5243 -1.8132 -0.1664
H 0.5421 -2.1443 -0.2001
H -2.7026 -0.3150 -1.0905
C 1.6653 1.7229 0.0343
H -1.0969 -0.5877 -1.7888
H 1.5654 2.0732 1.0699
O 0.8096 2.4497 -0.8244
H -0.1824 -2.2458 1.4043
H -0.0657 2.0500 -0.7116
H 2.2125 -0.3099 0.4757
C -0.2042 -1.7034 0.4621
H 2.6854 1.9345 -0.2834
C 1.4004 0.2267 -0.0228
H -2.2311 -1.8631 0.5573

COc1cccc(O)c1, C7H8O2

Rotational constants (GHz): 2.858, 1.318, 0.907

17
COc1cccc(O)c1 C7H8O2
H -1.2724 1.8531 -1.3982
C -1.9871 0.8329 0.3610
C 0.4483 -0.5078 0.3180
H -2.4333 -0.3393 2.1186
H 2.7654 0.5161 -2.5647
C -0.4943 -0.7783 1.3090
H 1.3803 -1.0496 0.3360
H -2.9341 1.3532 0.3773
H 2.1027 -0.9635 -1.8366
O 0.9986 0.7838 -1.6562
C -1.7119 -0.1180 1.3434
O -0.1444 -1.7222 2.2309
H -0.8673 -1.8284 2.8525
C -1.0707 1.1195 -0.6327
H 2.8258 0.2936 -0.8027
C 2.2414 0.1109 -1.7058
C 0.1530 0.4439 -0.6499

CC(=O)c1ccc(S(=O)(=O)c2ccccc2)[nH]1, C12H11NO3S

Rotational constants (GHz): 0.766, 0.256, 0.238

28
CC(=O)c1ccc(S(=O)(=O)c2ccccc2)[nH]1 C12H11NO3S
H -2.4154 1.1150 3.5325
C -3.9349 -0.0962 0.7494
C -1.7453 -1.0295 1.0120
C -2.9324 -0.9420 0.2919
H 3.3021 2.7511 -2.0131
H -0.6209 -0.4083 2.7284
H -3.0622 -1.5413 -0.5976
O 0.3598 -2.4441 1.5414
C 4.0068 1.9618 -1.7517
S -0.4610 -2.0819 0.4228
H 4.9314 2.4001 -1.3907
C 0.3604 -0.6227 -1.8760
H -0.4272 -0.9369 -2.5377
O 3.9200 0.9842 0.4293
H 1.6185 0.7686 -3.0760
H 2.0110 -0.6040 0.8697
H -4.8649 -0.0218 0.2048
C -1.5447 -0.2985 2.1787
C -2.5542 0.5449 2.6254
C 0.5211 -1.0368 -0.5657
H 4.1978 1.3775 -2.6512
N 1.6213 -0.4357 -0.0448
O -1.0543 -3.0593 -0.4343
C 2.1929 0.3538 -0.9955
C -3.7436 0.6476 1.9102
H -4.5266 1.3037 2.2624
C 1.4238 0.2601 -2.1477
C 3.4209 1.0904 -0.6766

O=CC1(S[C@@H]2CCCC[C@@H]2[N+](=O)[O-])CC1, C10H15NO3S

Rotational constants (GHz): 0.813, 0.424, 0.319

30
O=CC1(S[C@@H]2CCCC[C@@H]2[N+](=O)[O-])CC1 C10H15NO3S
H -0.5807 1.1938 0.4170
C 2.0320 -0.8430 1.4657
C 1.1216 1.8309 -2.3852
H -1.5982 0.0228 -3.4273
H 2.0619 1.3827 -2.0200
H -1.0627 -0.1627 2.3591
H 1.1579 1.0093 2.1289
H -0.0719 -2.5341 0.7126
C -0.1054 1.0268 -2.1277
H 1.6650 -2.7185 2.4779
S 0.0798 -0.4451 -1.1580
C 1.1639 -1.7646 2.3160
O 1.1125 2.8916 -2.9631
C -0.0462 0.2523 0.5288
C -1.4203 1.7847 -2.1083
C -1.0867 0.9635 -3.2952
O -2.8725 0.1928 0.6158
O -2.6525 -1.9615 0.5734
H -0.8259 -2.6361 2.2913
C 1.3163 0.4736 1.1870
H 2.9810 -0.6494 1.9657
H -2.1696 1.4168 -1.4233
H -0.7627 1.4750 -4.1890
H 1.0141 -1.3143 3.3019
C -0.1957 -2.0106 1.6624
H -1.3196 2.8560 -2.2033
C -0.8724 -0.6784 1.4155
N -2.2471 -0.8403 0.8153
H 2.2621 -1.3323 0.5164
H 1.9220 1.1184 0.5499

O=CC1(S[C@@H]2CCCC[C@H]2[N+](=O)[O-])CC1, C10H15NO3S

Rotational constants (GHz): 0.731, 0.459, 0.349

30
O=CC1(S[C@@H]2CCCC[C@H]2[N+](=O)[O-])CC1 C10H15NO3S
H -2.5173 -0.0991 0.1419
H 1.4429 2.6736 1.2393
C 0.1225 -2.0198 -1.0290
H 0.9317 -3.6553 -2.2867
H 2.1908 -1.2356 -0.8260
N 1.7819 0.0880 1.8030
H -2.0071 -2.0500 -1.5625
C 0.7383 0.6734 0.8984
O 2.8673 -0.1842 1.3110
C 0.5036 2.1235 1.3050
H 0.1775 2.1408 2.3465
C -1.5996 0.4847 0.0769
H 1.5156 -1.2505 -2.5428
S -0.2888 -1.9246 0.6925
H -1.2591 0.4428 -0.9622
H -0.1928 2.7869 -0.6203
C -0.5432 -0.1471 0.9795
C -1.0026 -1.9357 -2.0036
H -2.5939 2.3730 -0.2138
H -2.2680 1.9839 1.4671
H -0.8891 -0.1250 2.0160
C 1.5020 -1.6568 -1.5418
H -0.7386 3.7771 0.7207
C -1.8511 1.9417 0.4573
H 1.1688 0.6186 -0.0985
C 1.1536 -3.0901 -1.3944
C -0.5597 2.7484 0.4091
H 1.5791 -3.6367 -0.5667
O 1.4842 -0.0602 2.9765
O -0.8488 -1.7854 -3.1925